**Conformers (calculated, gas phase, atoms numbered as in the SMILES, hydrogens last, ±0.4 kJ/mol)**

**CN(c1ccnnn1)[C@H]1C[C@H](CN)S[C@@H]2[C@H](CO)NCO[C@]21CN**

conformer: shape, energy above the lowest (kJ/mol)
- 1: C1-N2-C3-C4 177°; C1-N2-C9-C10 -25°; C10-C11-C12-N13 -61°; C11-C12-N13-H36 169°; C15-C16-C17-O18 -86°; hydrogen bond O18-H···N24 1.79 Å; hydrogen bond N19-H···O18 2.19 Å, 0.00
- 2: C1-N2-C3-C4 -175°; C1-N2-C9-C10 -57°; C10-C11-C12-N13 174°; C11-C12-N13-H36 168°; C15-C16-C17-O18 173°; hydrogen bond O18-H···N19 2.29 Å, 5.72
- 3: C1-N2-C3-C4 4°; C1-N2-C9-C10 -53°; C10-C11-C12-N13 178°; C11-C12-N13-H36 -52°; C15-C16-C17-O18 36°, 17.67
- 4: C1-N2-C3-C4 -11°; C1-N2-C9-C10 134°; C10-C11-C12-N13 178°; C11-C12-N13-H36 -57°; C15-C16-C17-O18 175°; hydrogen bond O18-H···N19 2.29 Å, 18.37
- 5: C1-N2-C3-C4 -178°; C1-N2-C9-C10 108°; C10-C11-C12-N13 62°; C11-C12-N13-H36 -169°; C15-C16-C17-O18 -174°, 36.07

**CN(c1ccnnn1)[C@H]1C[C@H](CN)S[C@@H]2[C@H](CO)NCO[C@@]21CN**

- 1: C1-N2-C3-C4 -179°; C1-N2-C9-C10 -36°; C10-C11-C12-N13 -55°; C11-C12-N13-H36 169°; C15-C16-C17-O18 -78°, 0.00
- 2: C1-N2-C3-C4 -5°; C1-N2-C9-C10 141°; C10-C11-C12-N13 69°; C11-C12-N13-H36 163°; C15-C16-C17-O18 172°; hydrogen bond N24-H···N8 2.16 Å, 5.76
- 3: C1-N2-C3-C4 178°; C1-N2-C9-C10 -60°; C10-C11-C12-N13 67°; C11-C12-N13-H36 -61°; C15-C16-C17-O18 174°; N2 on C9 axial; C12 on C11 equatorial; C16 on C15 equatorial; O21 on C22 axial; C23 on C22 equatorial; S14 on C15 axial; C17 on C16 equatorial; C23 on C22 axial; C9 on C22 equatorial, 5.89
- 4: C1-N2-C3-C4 -180°; C1-N2-C9-C10 -33°; C10-C11-C12-N13 179°; C11-C12-N13-H36 72°; C15-C16-C17-O18 57°, 10.71
- 5: C1-N2-C3-C4 -3°; C1-N2-C9-C10 140°; C10-C11-C12-N13 -178°; C11-C12-N13-H36 -71°; C15-C16-C17-O18 50°, 27.12